# Computed conformers (isolated molecules, atoms numbered as in the SMILES, hydrogens last, ±0.004 eV)

## Clc1nsc(C[C@@H]2NCCC[C@@H]2NCc2cccnc2)n1

conformer: shape | relative energy (eV)
- 1: S4-C5-C6-C7 76°; C5-C6-C7-N8 -167°; C11-C12-N13-C14 122°; C12-N13-C14-C15 -55°; N13-C14-C15-C16 116°; C6 on C7 equatorial; N13 on C12 axial | 0.000
- 2: S4-C5-C6-C7 35°; C5-C6-C7-N8 -60°; C11-C12-N13-C14 87°; C12-N13-C14-C15 -174°; N13-C14-C15-C16 117°; C6 on C7 equatorial; N13 on C12 axial | 0.012
- 3: S4-C5-C6-C7 115°; C5-C6-C7-N8 -61°; C11-C12-N13-C14 127°; C12-N13-C14-C15 -60°; N13-C14-C15-C16 -68°; C6 on C7 equatorial; N13 on C12 axial | 0.093
- 4: S4-C5-C6-C7 109°; C5-C6-C7-N8 -72°; C11-C12-N13-C14 170°; C12-N13-C14-C15 -170°; N13-C14-C15-C16 100°; C6 on C7 axial; N13 on C12 equatorial | 0.094
- 5: S4-C5-C6-C7 110°; C5-C6-C7-N8 -61°; C11-C12-N13-C14 69°; C12-N13-C14-C15 60°; N13-C14-C15-C16 -94°; C6 on C7 axial; N13 on C12 equatorial | 0.116

## Clc1nsc(C[C@@H]2NCCC[C@H]2NCc2cccnc2)n1

- 1: S4-C5-C6-C7 -38°; C5-C6-C7-N8 60°; C11-C12-N13-C14 -131°; C12-N13-C14-C15 175°; N13-C14-C15-C16 54°; C6 on C7 equatorial; N13 on C12 equatorial | 0.000
- 2: S4-C5-C6-C7 -130°; C5-C6-C7-N8 -73°; C11-C12-N13-C14 -86°; C12-N13-C14-C15 -78°; N13-C14-C15-C16 121°; C6 on C7 equatorial; N13 on C12 equatorial; hydrogen bond N8-H···N21 2.23 Å | 0.010
- 3: S4-C5-C6-C7 -117°; C5-C6-C7-N8 -73°; C11-C12-N13-C14 -70°; C12-N13-C14-C15 -178°; N13-C14-C15-C16 58°; C6 on C7 equatorial; N13 on C12 equatorial; hydrogen bond N8-H···N21 2.26 Å | 0.024
- 4: S4-C5-C6-C7 114°; C5-C6-C7-N8 -65°; C11-C12-N13-C14 -68°; C12-N13-C14-C15 -176°; N13-C14-C15-C16 50°; C6 on C7 equatorial; N13 on C12 equatorial | 0.056
- 5: S4-C5-C6-C7 47°; C5-C6-C7-N8 -159°; C11-C12-N13-C14 -71°; C12-N13-C14-C15 -178°; N13-C14-C15-C16 62°; C6 on C7 equatorial; N13 on C12 equatorial | 0.072

## FC(F)(F)c1ccc([C@@H]2[C@@H]3CCC[C@@H]32)cc1

- 1: F1-C2-C5-C6 -151°; C7-C8-C9-C10 128° | 0.000
- 2: F1-C2-C5-C6 -151°; C7-C8-C9-C10 -55° | 0.151
- 3: F1-C2-C5-C6 88°; C7-C8-C9-C10 129° | 0.152
- 4: F1-C2-C5-C6 -30°; C7-C8-C9-C10 -141° | 0.239

## FC(F)(F)c1ccc([C@H]2[C@@H]3CCC[C@@H]32)cc1

- 1: F1-C2-C5-C6 -89°; C7-C8-C9-C10 145° | 0.000
- 2: F1-C2-C5-C6 89°; C7-C8-C9-C10 55° | 0.067
- 3: F1-C2-C5-C6 90°; C7-C8-C9-C10 145° | 0.142
- 4: F1-C2-C5-C6 -151°; C7-C8-C9-C10 55° | 0.209

## O=C(NCF)NCF

- 1: O1-C2-N3-C4 -12°; C2-N3-C4-F5 -84°; O1-C2-N6-C7 -13°; C2-N6-C7-F8 -83° | 0.000
- 2: O1-C2-N3-C4 -14°; C2-N3-C4-F5 -87°; O1-C2-N6-C7 13°; C2-N6-C7-F8 86° | 0.016
- 3: O1-C2-N3-C4 -168°; C2-N3-C4-F5 -76°; O1-C2-N6-C7 9°; C2-N6-C7-F8 100° | 0.031

## Cc1cccc(C#C[C@@H]2CCC[C@@H]([N+](=O)[O-])C2)c1

- 1: C12-C13-N14-O15 126°; C8 on C9 equatorial; N14 on C13 axial | 0.000
- 2: C12-C13-N14-O15 170°; C8 on C9 equatorial; N14 on C13 axial | 0.010
- 3: C12-C13-N14-O15 69° | 0.219
- 4: C12-C13-N14-O15 -116° | 0.229
- 5: C12-C13-N14-O15 55° | 0.245